# Bond lengths and angles (calculated, gas phase, atoms numbered as in the SMILES, hydrogens last)

## FC(F)(F)COCOCCl

{"bond": "F1-C2", "length_angstrom": 1.338}
{"bond": "C2-F3", "length_angstrom": 1.330}
{"bond": "C2-F4", "length_angstrom": 1.338}
{"bond": "C2-C5", "length_angstrom": 1.513}
{"bond": "C5-O6", "length_angstrom": 1.406}
{"bond": "O6-C7", "length_angstrom": 1.403}
{"bond": "C7-O8", "length_angstrom": 1.408}
{"bond": "O8-C9", "length_angstrom": 1.385}
{"bond": "C9-Cl10", "length_angstrom": 1.799}
{"bond": "C5-H11", "length_angstrom": 1.088}
{"bond": "C5-H12", "length_angstrom": 1.090}
{"bond": "C7-H13", "length_angstrom": 1.088}
{"bond": "C7-H14", "length_angstrom": 1.087}
{"bond": "C9-H15", "length_angstrom": 1.087}
{"bond": "C9-H16", "length_angstrom": 1.082}

{"angle": "F1-C2-F3", "value_degrees": 107.9}
{"angle": "F1-C2-F4", "value_degrees": 107.7}
{"angle": "F1-C2-C5", "value_degrees": 109.7}
{"angle": "F3-C2-F4", "value_degrees": 107.5}
{"angle": "F3-C2-C5", "value_degrees": 112.0}
{"angle": "F4-C2-C5", "value_degrees": 111.9}
{"angle": "C2-C5-O6", "value_degrees": 110.9}
{"angle": "C5-O6-C7", "value_degrees": 113.9}
{"angle": "O6-C7-O8", "value_degrees": 111.9}
{"angle": "C7-O8-C9", "value_degrees": 114.0}
{"angle": "O8-C9-Cl10", "value_degrees": 112.2}

## O=S(=O)(Nc1cncnn1)c1cnn[nH]1

{"bond": "O1=S2", "length_angstrom": 1.420}
{"bond": "S2=O3", "length_angstrom": 1.418}
{"bond": "S2-N4", "length_angstrom": 1.660}
{"bond": "N4-C5", "length_angstrom": 1.386}
{"bond": "C5:C6", "length_angstrom": 1.407}
{"bond": "C6:N7", "length_angstrom": 1.311}
{"bond": "N7:C8", "length_angstrom": 1.346}
{"bond": "C8:N9", "length_angstrom": 1.321}
{"bond": "N9:N10", "length_angstrom": 1.336}
{"bond": "S2-C11", "length_angstrom": 1.731}
{"bond": "C11:C12", "length_angstrom": 1.373}
{"bond": "C12:N13", "length_angstrom": 1.357}
{"bond": "N13:N14", "length_angstrom": 1.308}
{"bond": "N14:N15", "length_angstrom": 1.330}
{"bond": "N10:C5", "length_angstrom": 1.323}
{"bond": "N15:C11", "length_angstrom": 1.350}
{"bond": "N4-H16", "length_angstrom": 1.008}
{"bond": "C6-H17", "length_angstrom": 1.084}
{"bond": "C8-H18", "length_angstrom": 1.079}
{"bond": "C12-H19", "length_angstrom": 1.074}
{"bond": "N15-H20", "length_angstrom": 1.013}

{"angle": "O1-S2-O3", "value_degrees": 123.1}
{"angle": "O1-S2-N4", "value_degrees": 103.8}
{"angle": "O1-S2-C11", "value_degrees": 107.5}
{"angle": "O3-S2-N4", "value_degrees": 108.3}
{"angle": "O3-S2-C11", "value_degrees": 108.3}
{"angle": "N4-S2-C11", "value_degrees": 104.3}
{"angle": "S2-N4-C5", "value_degrees": 124.7}
{"angle": "N4-C5-C6", "value_degrees": 120.9}
{"angle": "N4-C5-N10", "value_degrees": 117.9}
{"angle": "C6-C5-N10", "value_degrees": 121.2}
{"angle": "C5-C6-N7", "value_degrees": 120.3}
{"angle": "C6-N7-C8", "value_degrees": 115.2}
{"angle": "N7-C8-N9", "value_degrees": 126.5}
{"angle": "C8-N9-N10", "value_degrees": 118.2}

## C=C[C@@H]1C[C@@H]1/C=C/C

{"bond": "C1=C2", "length_angstrom": 1.334}
{"bond": "C2-C3", "length_angstrom": 1.472}
{"bond": "C3-C4", "length_angstrom": 1.506}
{"bond": "C4-C5", "length_angstrom": 1.503}
{"bond": "C5-C6", "length_angstrom": 1.473}
{"bond": "C6=C7", "length_angstrom": 1.334}
{"bond": "C7-C8", "length_angstrom": 1.495}
{"bond": "C5-C3", "length_angstrom": 1.525}
{"bond": "C1-H9", "length_angstrom": 1.082}
{"bond": "C1-H10", "length_angstrom": 1.080}
{"bond": "C2-H11", "length_angstrom": 1.084}
{"bond": "C3-H12", "length_angstrom": 1.082}
{"bond": "C4-H13", "length_angstrom": 1.081}
{"bond": "C4-H14", "length_angstrom": 1.079}
{"bond": "C5-H15", "length_angstrom": 1.082}
{"bond": "C6-H16", "length_angstrom": 1.086}
{"bond": "C7-H17", "length_angstrom": 1.086}
{"bond": "C8-H18", "length_angstrom": 1.089}
{"bond": "C8-H19", "length_angstrom": 1.091}
{"bond": "C8-H20", "length_angstrom": 1.091}

{"angle": "C1-C2-C3", "value_degrees": 123.9}
{"angle": "C2-C3-C4", "value_degrees": 120.0}
{"angle": "C2-C3-C5", "value_degrees": 121.2}
{"angle": "C4-C3-C5", "value_degrees": 59.5}
{"angle": "C3-C4-C5", "value_degrees": 60.9}
{"angle": "C4-C5-C6", "value_degrees": 120.4}
{"angle": "C4-C5-C3", "value_degrees": 59.6}
{"angle": "C6-C5-C3", "value_degrees": 121.4}
{"angle": "C5-C6-C7", "value_degrees": 124.0}
{"angle": "C6-C7-C8", "value_degrees": 124.4}

## FC(F)(F)[C@@H]1CN1c1ccncc1

{"bond": "F1-C2", "length_angstrom": 1.338}
{"bond": "C2-F3", "length_angstrom": 1.330}
{"bond": "C2-F4", "length_angstrom": 1.337}
{"bond": "C2-C5", "length_angstrom": 1.498}
{"bond": "C5-C6", "length_angstrom": 1.484}
{"bond": "C6-N7", "length_angstrom": 1.455}
{"bond": "N7-C8", "length_angstrom": 1.406}
{"bond": "C8:C9", "length_angstrom": 1.391}
{"bond": "C9:C10", "length_angstrom": 1.389}
{"bond": "C10:N11", "length_angstrom": 1.335}
{"bond": "N11:C12", "length_angstrom": 1.336}
{"bond": "C12:C13", "length_angstrom": 1.388}
{"bond": "N7-C5", "length_angstrom": 1.444}
{"bond": "C13:C8", "length_angstrom": 1.392}
{"bond": "C5-H14", "length_angstrom": 1.083}
{"bond": "C6-H15", "length_angstrom": 1.079}
{"bond": "C6-H16", "length_angstrom": 1.082}
{"bond": "C9-H17", "length_angstrom": 1.081}
{"bond": "C10-H18", "length_angstrom": 1.082}
{"bond": "C12-H19", "length_angstrom": 1.082}
{"bond": "C13-H20", "length_angstrom": 1.081}

{"angle": "F1-C2-F3", "value_degrees": 107.8}
{"angle": "F1-C2-F4", "value_degrees": 107.3}
{"angle": "F1-C2-C5", "value_degrees": 110.2}
{"angle": "F3-C2-F4", "value_degrees": 107.8}
{"angle": "F3-C2-C5", "value_degrees": 112.5}
{"angle": "F4-C2-C5", "value_degrees": 111.0}
{"angle": "C2-C5-C6", "value_degrees": 121.3}
{"angle": "C2-C5-N7", "value_degrees": 116.0}
{"angle": "C6-C5-N7", "value_degrees": 59.6}
{"angle": "C5-C6-N7", "value_degrees": 58.8}
{"angle": "C6-N7-C8", "value_degrees": 119.5}
{"angle": "C6-N7-C5", "value_degrees": 61.6}
{"angle": "C8-N7-C5", "value_degrees": 118.2}
{"angle": "N7-C8-C9", "value_degrees": 121.0}